# Computed reaction enthalpies from bond strengths (isolated molecules, 298.15 K, bond dissociation enthalpies in kJ/mol, ±3 kJ/mol)

COc1ccc2cc(C(=O)O)oc2c1 + Cl → COc1cc2oc(C(=O)O)cc2cc1Cl + [H][H]: ΔH 73.3 kJ/mol
  broken: C-H in COc1ccc2cc(C(=O)O)oc2c1 477.1, Cl-H in Cl 431.1
  formed: C-Cl in COc1cc2oc(C(=O)O)cc2cc1Cl 399.5, H-H in [H][H] 435.4